Conformers (computed, isolated molecules, atoms numbered as in the SMILES, hydrogens last, from a machine-learned potential, ±0.1 kcal/mol):

C[Si](C)(C)[C@H]1C=CCC[C@@H]1CO

| conformer | shape | energy above the lowest (kcal/mol) |
| --- | --- | --- |
| 1 | C1-Si2-C5-C6 172°; C9-C10-C11-O12 173°; C10-C11-O12-H32 -64° | 0.00 |
| 2 | C1-Si2-C5-C6 56°; C9-C10-C11-O12 56°; C10-C11-O12-H32 180° | 0.02 |
| 3 | C1-Si2-C5-C6 60°; C9-C10-C11-O12 65°; C10-C11-O12-H32 -67° | 0.55 |
| 4 | C1-Si2-C5-C6 179°; C9-C10-C11-O12 -57°; C10-C11-O12-H32 -65° | 1.55 |
| 5 | C1-Si2-C5-C6 29°; C9-C10-C11-O12 163°; C10-C11-O12-H32 -72° | 2.38 |

O=C(N[C@H]1N[C@H]2CCC[C@H]2CO1)[C@H]1CCC[C@H]2CNO[C@@H]2N1

| conformer | shape | energy above the lowest (kcal/mol) |
| --- | --- | --- |
| 1 | O1-C2-N3-C4 5°; C2-N3-C4-N5 -49°; O1-C2-C13-C14 47°; hydrogen bond N3-H···N22 2.10 Å; hydrogen bond N5-H···O1 2.06 Å | 0.00 |
| 2 | O1-C2-N3-C4 -10°; C2-N3-C4-N5 150°; O1-C2-C13-C14 38° | 0.83 |
| 3 | O1-C2-N3-C4 0°; C2-N3-C4-N5 65°; O1-C2-C13-C14 68° | 1.90 |
| 4 | O1-C2-N3-C4 11°; C2-N3-C4-N5 -55°; O1-C2-C13-C14 -130°; hydrogen bond N5-H···O1 2.08 Å | 3.31 |
| 5 | O1-C2-N3-C4 -8°; C2-N3-C4-N5 146°; O1-C2-C13-C14 21° | 5.75 |

O=C(N[C@H]1N[C@H]2CCC[C@H]2CO1)[C@H]1CCC[C@@H]2CNO[C@H]2N1

| conformer | shape | energy above the lowest (kcal/mol) |
| --- | --- | --- |
| 1 | O1-C2-N3-C4 -6°; C2-N3-C4-N5 101°; O1-C2-C13-C14 72° | 0.00 |
| 2 | O1-C2-N3-C4 -4°; C2-N3-C4-N5 146°; O1-C2-C13-C14 -100°; hydrogen bond N22-H···O1 2.11 Å | 1.09 |
| 3 | O1-C2-N3-C4 2°; C2-N3-C4-N5 70°; O1-C2-C13-C14 27° | 1.20 |
| 4 | O1-C2-N3-C4 -9°; C2-N3-C4-N5 144°; O1-C2-C13-C14 12° | 1.25 |
| 5 | O1-C2-N3-C4 -173°; C2-N3-C4-N5 78°; O1-C2-C13-C14 -30°; hydrogen bond N5-H···N22 2.13 Å | 2.27 |